**Computed reaction enthalpies from bond strengths (isolated molecules, 298.15 K, bond dissociation enthalpies in kJ/mol, ±2 kJ/mol)**

CNc1csc(F)n1 + C (methane) → CNC (dimethylamine) + Fc1nccs1; broken N-C in CNc1csc(F)n1 441.9, C-H in C (methane) 438.0; formed N-C in CNC (dimethylamine) 339.8, C-H in Fc1nccs1 481.5; ΔH 879.9 - 821.3 = 58.6 kJ/mol

CC(C)c1c[nH]c(C=O)n1 + CCl (chloromethane) → CC=O (acetaldehyde) + CC(C)c1c[nH]c(Cl)n1; broken C-C in CC(C)c1c[nH]c(C=O)n1 442.1, C-Cl in CCl (chloromethane) 349.7; formed C-C in CC=O (acetaldehyde) 353.0, C-Cl in CC(C)c1c[nH]c(Cl)n1 413.5; ΔH 791.8 - 766.5 = 25.3 kJ/mol